Conformers, calculated (gas phase, atoms numbered as in the SMILES, hydrogens last, machine-learned potential, ±0.4 kJ/mol):

CP(C)[C@@H]1C[C@H]1/C=C\S

conformer: shape | ΔE (kJ/mol)
1: C1-P2-C4-C5 161°; C5-C6-C7-C8 -168°; C7-C8-S9-H22 -11° | 0.00
2: C1-P2-C4-C5 162°; C5-C6-C7-C8 -74°; C7-C8-S9-H22 4° | 2.37
3: C1-P2-C4-C5 -91°; C5-C6-C7-C8 148°; C7-C8-S9-H22 175° | 2.80
4: C1-P2-C4-C5 -95°; C5-C6-C7-C8 -59°; C7-C8-S9-H22 179° | 4.08
5: C1-P2-C4-C5 -80°; C5-C6-C7-C8 134°; C7-C8-S9-H22 -1° | 6.68

CP(C)[C@@H]1C[C@@H]1/C=C/c1ccc(C(F)(F)F)cc1

1: C1-P2-C4-C5 159°; C5-C6-C7-C8 150°; C7-C8-C9-C10 -11°; C11-C12-C13-F14 -81° | 0.00
2: C1-P2-C4-C5 -99°; C5-C6-C7-C8 148°; C7-C8-C9-C10 -6°; C11-C12-C13-F14 -94° | 0.20
3: C1-P2-C4-C5 158°; C5-C6-C7-C8 152°; C7-C8-C9-C10 -179°; C11-C12-C13-F14 94° | 0.26
4: C1-P2-C4-C5 -99°; C5-C6-C7-C8 24°; C7-C8-C9-C10 21°; C11-C12-C13-F14 125° | 9.03
5: C1-P2-C4-C5 161°; C5-C6-C7-C8 16°; C7-C8-C9-C10 -15°; C11-C12-C13-F14 -161° | 9.24

CP(C)[C@@H]1C[C@@H]1/C=C\c1ccc(C(F)(F)F)cc1

1: C1-P2-C4-C5 -102°; C5-C6-C7-C8 166°; C7-C8-C9-C10 37°; C11-C12-C13-F14 -38° | 0.00
2: C1-P2-C4-C5 -102°; C5-C6-C7-C8 164°; C7-C8-C9-C10 -143°; C11-C12-C13-F14 160° | 0.13
3: C1-P2-C4-C5 -99°; C5-C6-C7-C8 140°; C7-C8-C9-C10 140°; C11-C12-C13-F14 21° | 2.96
4: C1-P2-C4-C5 -98°; C5-C6-C7-C8 137°; C7-C8-C9-C10 140°; C11-C12-C13-F14 64° | 3.00
5: C1-P2-C4-C5 -94°; C5-C6-C7-C8 49°; C7-C8-C9-C10 34°; C11-C12-C13-F14 -36° | 9.55